Bonds broken and formed (calculated, isolated molecules, 298.15 K, bond dissociation enthalpies in kJ/mol, machine-learned potential, ±2 kJ/mol)

Oc1noc(Cl)n1 + chloromethane, CCl -> COc1noc(Cl)n1 + hydrogen chloride, Cl
Broken: O-H in Oc1noc(Cl)n1 392.8, C-Cl in chloromethane, CCl 349.7
Formed: O-C in COc1noc(Cl)n1 303.1, H-Cl in hydrogen chloride, Cl 431.1
ΔH = 742.5 - 734.2 = 8.3 kJ/mol

SC1CCC2CCSC12 + ammonia, N -> NS + C1CC2CCSC2C1
Broken: S-C in SC1CCC2CCSC12 304.7, N-H in ammonia, N 448.6
Formed: S-N in NS 278.6, C-H in C1CC2CCSC2C1 405.3
ΔH = 753.3 - 683.9 = 69.4 kJ/mol

SC1CCCCCCC1 + chlorine, ClCl -> SC1CCCCC(Cl)CC1 + hydrogen chloride, Cl
Broken: C-H in SC1CCCCCCC1 395.0, Cl-Cl in chlorine, ClCl 242.0
Formed: C-Cl in SC1CCCCC(Cl)CC1 338.8, H-Cl in hydrogen chloride, Cl 431.1
ΔH = 637.0 - 769.9 = -132.9 kJ/mol